Heats of reaction, calculated (gas phase, 298.15 K, machine-learned potential, ±0.6 kcal/mol):

reaction: type | heat of reaction (kcal/mol)
C#CCc1cnc[nH]1 + ClCl (chlorine) → C#CC(Cl)c1cnc[nH]1 + Cl (hydrogen chloride): chlorination of a saturated carbon | -25.5
C#CCc1cnc[nH]1 + ClCl (chlorine) → C#CCc1[nH]cnc1Cl + Cl (hydrogen chloride): chlorination of the aromatic ring | -28.9
C#CCc1cnc[nH]1 + [H][H] (hydrogen) → C=CCc1cnc[nH]1: hydrogenation of the C#C bond to C=C | -41.5
C#CCc1cnc[nH]1 + O[N+](=O)[O-] (nitric acid) → C#CCc1[nH]cnc1[N+](=O)[O-] + O (water): nitration of the aromatic ring with nitric acid | -30.5
C#CCc1cnc[nH]1 + O[N+](=O)[O-] (nitric acid) → C#CCc1cnc([N+](=O)[O-])[nH]1 + O (water): nitration of the aromatic ring with nitric acid | -26.9
C#CCc1cnc[nH]1 + C (methane) → C#CC (propyne) + Cc1cnc[nH]1: exchange of groups with methane | 0.8
C#CCc1cnc[nH]1 + ClCl (chlorine) → C#CCc1cnc(Cl)[nH]1 + Cl (hydrogen chloride): chlorination of the aromatic ring | -27.4
C#CCc1cnc[nH]1 + C (methane) → C#C (acetylene) + CCc1cnc[nH]1: exchange of groups with methane | 6.2
C#Cc1cnc[nH]1 + [H][H] (hydrogen) → C=Cc1cnc[nH]1: hydrogenation of the C#C bond to C=C | -42.2
C#Cc1cnc[nH]1 + ClCl (chlorine) → C#Cc1cnc(Cl)[nH]1 + Cl (hydrogen chloride): chlorination of the aromatic ring | -27.0
C#Cc1cnc[nH]1 + O[N+](=O)[O-] (nitric acid) → C#Cc1cnc([N+](=O)[O-])[nH]1 + O (water): nitration of the aromatic ring with nitric acid | -25.4
C#Cc1cnc[nH]1 + O[N+](=O)[O-] (nitric acid) → C#Cc1[nH]cnc1[N+](=O)[O-] + O (water): nitration of the aromatic ring with nitric acid | -25.4
C#Cc1cnc[nH]1 + ClCl (chlorine) → C#Cc1[nH]cnc1Cl + Cl (hydrogen chloride): chlorination of the aromatic ring | -27.4
C#Cc1cnc[nH]1 + C (methane) → C#C (acetylene) + Cc1cnc[nH]1: exchange of groups with methane | 7.5
C=CCc1cnc[nH]1 + C (methane) → C=CC (propene) + Cc1cnc[nH]1: exchange of groups with methane | 2.7
C=CCc1cnc[nH]1 + O (water) → OCCCc1cnc[nH]1: addition of water to the C=C bond | -10.1
C=CCc1cnc[nH]1 + C=CC=C (1,3-butadiene) → C1=CCC(Cc2cnc[nH]2)CC1: Diels-Alder reaction with 1,3-butadiene | -39.8
C=CCc1cnc[nH]1 + O[N+](=O)[O-] (nitric acid) → C=CCc1cnc([N+](=O)[O-])[nH]1 + O (water): nitration of the aromatic ring with nitric acid | -27.3
C=CCc1cnc[nH]1 + O[N+](=O)[O-] (nitric acid) → C=CCc1[nH]cnc1[N+](=O)[O-] + O (water): nitration of the aromatic ring with nitric acid | -29.4
C=CCc1cnc[nH]1 + ClCl (chlorine) → C=CCc1[nH]cnc1Cl + Cl (hydrogen chloride): chlorination of the aromatic ring | -28.7
C=CCc1cnc[nH]1 + Cl (hydrogen chloride) → CC(Cl)Cc1cnc[nH]1: addition of hydrogen chloride to the C=C bond | -18.7
C=CCc1cnc[nH]1 + BrBr (bromine) → BrCC(Br)Cc1cnc[nH]1: addition of bromine to the C=C bond | -30.8
CC#Cc1cnc[nH]1 + C (methane) → C#Cc1cnc[nH]1 + CC (ethane): exchange of groups with methane | 7.5
CC#Cc1cnc[nH]1 + [H][H] (hydrogen) → CC=Cc1cnc[nH]1: hydrogenation of the C#C bond to C=C | -39.8
CC#Cc1cnc[nH]1 + C (methane) → C#CC (propyne) + Cc1cnc[nH]1: exchange of groups with methane | 7.3
CC#Cc1cnc[nH]1 + O[N+](=O)[O-] (nitric acid) → CC#Cc1cnc([N+](=O)[O-])[nH]1 + O (water): nitration of the aromatic ring with nitric acid | -26.3
CC#Cc1cnc[nH]1 + ClCl (chlorine) → CC#Cc1cnc(Cl)[nH]1 + Cl (hydrogen chloride): chlorination of the aromatic ring | -27.3
CC#Cc1cnc[nH]1 + ClCl (chlorine) → ClCC#Cc1cnc[nH]1 + Cl (hydrogen chloride): chlorination of a saturated carbon | -23.5
CC#Cc1cnc[nH]1 + ClCl (chlorine) → CC#Cc1[nH]cnc1Cl + Cl (hydrogen chloride): chlorination of the aromatic ring | -27.8
CC#Cc1cnc[nH]1 + O[N+](=O)[O-] (nitric acid) → CC#Cc1[nH]cnc1[N+](=O)[O-] + O (water): nitration of the aromatic ring with nitric acid | -26.6
CC(=O)Cc1cnc[nH]1 + ClCl (chlorine) → CC(=O)Cc1cnc(Cl)[nH]1 + Cl (hydrogen chloride): chlorination of the aromatic ring | -27.5
CC(=O)Cc1cnc[nH]1 + CN (methylamine) → CN=C(C)Cc1cnc[nH]1 + O (water): imine formation with methylamine | -0.3
CC(=O)Cc1cnc[nH]1 + CO (methanol) → COC(C)(O)Cc1cnc[nH]1: addition of methanol to the carbonyl group | -11.3
CC(=O)Cc1cnc[nH]1 + NO (hydroxylamine) → CC(Cc1cnc[nH]1)=NO + O (water): oxime formation | -11.7
CC(=O)Cc1cnc[nH]1 + C (methane) → CC=O (acetaldehyde) + CCc1cnc[nH]1: exchange of groups with methane | 11.0
CC(=O)Cc1cnc[nH]1 + ClCl (chlorine) → CC(=O)Cc1[nH]cnc1Cl + Cl (hydrogen chloride): chlorination of the aromatic ring | -29.3
CC(=O)Cc1cnc[nH]1 + O[N+](=O)[O-] (nitric acid) → CC(=O)Cc1[nH]cnc1[N+](=O)[O-] + O (water): nitration of the aromatic ring with nitric acid | -31.0
CC(=O)Cc1cnc[nH]1 + ClCl (chlorine) → CC(=O)C(Cl)c1cnc[nH]1 + Cl (hydrogen chloride): chlorination of a saturated carbon | -26.7
CC(=O)Nc1cnc[nH]1 + O (water) → CC(=O)O (acetic acid) + Nc1cnc[nH]1: hydrolysis of the C(=O)-N bond | 5.8
CC(=O)Nc1cnc[nH]1 + ClCl (chlorine) → CC(=O)Nc1[nH]cnc1Cl + Cl (hydrogen chloride): chlorination of the aromatic ring | -29.2
CC(=O)Nc1cnc[nH]1 + O[N+](=O)[O-] (nitric acid) → CC(=O)Nc1[nH]cnc1[N+](=O)[O-] + O (water): nitration of the aromatic ring with nitric acid | -34.6
CC(=O)Nc1cnc[nH]1 + ClCl (chlorine) → CC(=O)Nc1cnc(Cl)[nH]1 + Cl (hydrogen chloride): chlorination of the aromatic ring | -27.1
CC(=O)Nc1cnc[nH]1 + ClCl (chlorine) → O=C(CCl)Nc1cnc[nH]1 + Cl (hydrogen chloride): chlorination of a saturated carbon | -26.4
CC(=O)Nc1cnc[nH]1 + O[N+](=O)[O-] (nitric acid) → CC(=O)Nc1cnc([N+](=O)[O-])[nH]1 + O (water): nitration of the aromatic ring with nitric acid | -26.6
CC(=O)Nc1cnc[nH]1 + C (methane) → CC (ethane) + O=CNc1cnc[nH]1: exchange of groups with methane | 9.3